Computed positions (Å), relaxed positions (Å), forces (kcal/mol/Å, ±0.2) and work on the way back, half of force times distance (kcal/mol), distorted molecules. Atoms in the order of the SMILES, hydrogens last

## C=C(CO/C=C\Br)C(=O)OC

20
positions, relaxed positions, forces, work
C -1.063 0.920 0.498 -0.955 0.913 0.426 67.5 -51.3 -34.2 5.1
C 0.006 0.086 0.334 -0.013 -0.032 0.408 -23.0 -94.8 -13.4 5.3
C -0.228 -1.457 -0.162 -0.239 -1.426 -0.110 68.8 58.9 -37.0 -0.4
O -1.446 -1.711 -0.817 -1.532 -1.580 -0.672 -42.2 -34.0 57.6 3.8
C -1.853 -1.234 -1.985 -1.649 -1.127 -1.938 776.1 -174.8 273.6 76.2
C -2.720 -0.879 -2.492 -2.817 -0.831 -2.500 -590.3 239.4 -382.0 35.9
Br -4.257 -0.909 -1.586 -4.438 -0.937 -1.562 -88.5 -1.9 44.0 8.6
C 1.559 0.109 0.890 1.359 0.198 0.922 -424.9 435.1 -44.6 61.1
O 2.133 -0.754 0.916 2.209 -0.663 0.917 317.6 -398.2 25.7 -6.0
O 1.634 1.418 1.341 1.561 1.434 1.390 62.1 -53.1 -2.5 -2.8
C 2.918 1.524 1.946 2.877 1.660 1.909 8.5 233.3 -114.1 17.8
H -1.987 0.817 -0.030 -1.950 0.706 0.058 -11.1 -4.7 6.8 0.4
H -0.581 1.788 0.711 -0.736 1.894 0.815 -4.5 77.9 27.4 5.9
H -0.054 -2.030 0.765 -0.168 -2.146 0.702 -20.7 -8.6 -18.6 2.3
H 0.701 -1.693 -0.885 0.531 -1.684 -0.842 -47.3 7.1 29.4 4.7
H -0.670 -0.893 -2.583 -0.732 -1.034 -2.511 -69.6 -27.9 20.9 4.9
H -2.947 -0.472 -3.510 -2.891 -0.521 -3.528 26.6 -12.3 26.5 0.8
H 2.815 2.862 2.237 2.886 2.693 2.234 19.0 -94.5 -7.2 8.7
H 3.840 1.531 1.264 3.623 1.492 1.136 -38.9 -11.8 15.1 3.5
H 3.029 1.016 2.745 3.072 0.992 2.744 14.8 -83.7 126.6 1.3

Sum of the work: 236.9 kcal/mol. Energy above the relaxed shape: 228.8 kcal/mol

## O=C(/C=C\[C@H](O)OC(F)(F)F)CO

20
positions, relaxed positions, forces, work
O 0.129 1.655 0.633 0.240 1.636 0.608 82.5 -126.3 -13.6 5.9
C 1.077 0.624 0.802 1.119 0.818 0.833 -79.8 212.0 103.2 20.5
C 1.580 -0.271 -0.025 1.534 -0.247 -0.098 -81.9 -85.5 -200.9 8.2
C 0.731 -0.705 -1.252 0.814 -0.755 -1.107 131.4 8.0 123.7 14.2
C -0.607 -0.252 -1.593 -0.586 -0.373 -1.533 -44.2 -98.2 -99.8 2.5
O -0.852 1.051 -1.858 -0.774 0.955 -1.803 34.9 -28.2 97.7 5.4
O -1.365 -1.076 -0.408 -1.433 -0.834 -0.449 5.9 58.5 -51.2 7.9
C -2.591 -1.404 -0.823 -2.656 -1.260 -0.804 -28.3 77.2 18.7 6.7
F -2.596 -2.451 -1.569 -2.598 -2.350 -1.583 -15.0 -18.6 -19.6 -0.8
F -3.285 -1.572 0.300 -3.316 -1.576 0.295 -13.8 -6.9 -23.1 0.3
F -3.325 -0.288 -1.623 -3.356 -0.350 -1.476 48.3 -73.1 49.7 5.2
C 1.803 0.796 2.121 1.857 0.882 2.146 80.3 124.4 -48.8 6.9
O 1.436 1.894 2.978 1.388 1.910 2.960 95.8 -64.1 8.5 -2.9
H 2.513 -0.773 -0.074 2.506 -0.679 0.101 15.2 -2.0 23.1 1.9
H 1.310 -1.609 -1.581 1.257 -1.562 -1.677 -35.2 20.8 -19.3 2.3
H -0.907 -0.949 -2.572 -0.854 -0.923 -2.432 9.1 46.8 55.4 4.7
H -0.434 1.330 -0.911 -0.488 1.449 -1.015 -24.4 33.1 -37.1 4.6
H 1.757 -0.038 2.646 1.752 -0.092 2.638 5.0 -92.1 55.3 2.3
H 3.071 1.066 1.812 2.923 1.014 1.924 -83.6 -26.8 17.0 7.8
H 0.645 2.167 2.681 0.671 2.335 2.472 -102.2 41.0 -38.9 6.2

Sum of the work: 109.8 kcal/mol. Energy above the relaxed shape: 126.0 kcal/mol